# Bond lengths and angles (computed, gas phase, atoms numbered as in the SMILES, hydrogens last)

## ClC[C@H]1CC[C@H]1Cc1ccccc1

bond	length (Å)
Cl1-C2	1.793
C2-C3	1.503
C3-C4	1.546
C4-C5	1.545
C5-C6	1.549
C6-C7	1.527
C7-C8	1.504
C8:C9	1.396
C9:C10	1.389
C10:C11	1.392
C11:C12	1.389
C12:C13	1.392
C6-C3	1.553
C13:C8	1.394

angle	value (degrees)
Cl1-C2-C3	110.8
C2-C3-C4	117.8
C2-C3-C6	120.2
C4-C3-C6	88.6
C3-C4-C5	88.0
C4-C5-C6	88.8
C5-C6-C7	112.9
C5-C6-C3	87.6
C7-C6-C3	114.5
C6-C7-C8	111.3
C7-C8-C9	120.1
C7-C8-C13	121.4
C9-C8-C13	118.5
C8-C9-C10	120.9

## ClC[C@H]1CC[C@@H]1Cc1ccccc1

bond	length (Å)
Cl1-C2	1.793
C2-C3	1.503
C3-C4	1.542
C4-C5	1.545
C5-C6	1.544
C6-C7	1.520
C7-C8	1.504
C8:C9	1.396
C9:C10	1.390
C10:C11	1.392
C11:C12	1.390
C12:C13	1.392
C6-C3	1.550
C13:C8	1.394

angle	value (degrees)
Cl1-C2-C3	110.5
C2-C3-C4	118.8
C2-C3-C6	117.7
C4-C3-C6	88.2
C3-C4-C5	88.3
C4-C5-C6	88.4
C5-C6-C7	119.8
C5-C6-C3	88.1
C7-C6-C3	118.3
C6-C7-C8	110.9
C7-C8-C9	120.5
C7-C8-C13	120.9
C9-C8-C13	118.5
C8-C9-C10	120.9

## Cc1ccc(/C=N\c2c[nH]c(SCc3ccccc3)n2)nn1

bond	length (Å)
C1-C2	1.497
C2:C3	1.402
C3:C4	1.370
C4:C5	1.400
C5-C6	1.483
C6=N7	1.278
N7-C8	1.389
C8:C9	1.370
C9:N10	1.377
N10:C11	1.361
C11-S12	1.749
S12-C13	1.806
C13-C14	1.509
C14:C15	1.392
C15:C16	1.392
C16:C17	1.390
C17:C18	1.392
C18:C19	1.390
C11:N20	1.308
C5:N21	1.330
N21:N22	1.335
N22:C2	1.332
N20:C8	1.385
C19:C14	1.396

angle	value (degrees)
C1-C2-C3	121.3
C1-C2-N22	116.5
C3-C2-N22	122.3
C2-C3-C4	117.9
C3-C4-C5	117.2
C4-C5-C6	123.7
C4-C5-N21	122.6
C6-C5-N21	113.4
C5-C6-N7	130.3
C6-N7-C8	123.2
N7-C8-C9	123.9
N7-C8-N20	125.6
C9-C8-N20	110.3
C8-C9-N10	105.3

## O=[N+]([O-])C/C=C/S

bond	length (Å)
O1=N2	1.221
N2-O3	1.219
N2-C4	1.504
C4-C5	1.491
C5=C6	1.335
C6-S7	1.745

angle	value (degrees)
O1-N2-O3	125.7
O1-N2-C4	116.5
O3-N2-C4	117.7
N2-C4-C5	109.4
C4-C5-C6	121.4
C5-C6-S7	127.3

## O=[N+]([O-])c1ccc(C[SiH2]c2ccc(Cl)cc2)cc1

bond	length (Å)
O1=N2	1.223
N2-O3	1.223
N2-C4	1.466
C4:C5	1.386
C5:C6	1.387
C6:C7	1.398
C7-C8	1.498
C8-Si9	1.887
Si9-C10	1.860
C10:C11	1.401
C11:C12	1.389
C12:C13	1.389
C13-Cl14	1.730
C13:C15	1.388
C15:C16	1.390
C7:C17	1.398
C17:C18	1.387
C18:C4	1.386
C16:C10	1.400

angle	value (degrees)
O1-N2-O3	124.7
O1-N2-C4	117.7
O3-N2-C4	117.6
N2-C4-C5	119.0
N2-C4-C18	119.0
C5-C4-C18	122.0
C4-C5-C6	118.6
C5-C6-C7	121.1
C6-C7-C8	120.7
C6-C7-C17	118.6
C8-C7-C17	120.7
C7-C8-Si9	110.7
C8-Si9-C10	109.8
Si9-C10-C11	120.9

## CN(C)[C@]1(C)C[C@]2([N+](=O)[O-])O[C@H](/C=N/O)[C@H](Oc3ccc[nH]3)[C@@H]12

bond	length (Å)
C1-N2	1.453
N2-C3	1.452
N2-C4	1.456
C4-C5	1.523
C4-C6	1.588
C6-C7	1.541
C7-N8	1.555
N8=O9	1.217
N8-O10	1.224
C7-O11	1.384
O11-C12	1.480
C12-C13	1.486
C13=N14	1.273
N14-O15	1.394
C12-C16	1.598
C16-O17	1.416
O17-C18	1.358
C18:C19	1.370
C19:C20	1.431
C20:C21	1.367
C21:N22	1.380
C16-C23	1.504
C23-C4	1.564
C23-C7	1.486
N22:C18	1.359

angle	value (degrees)
C1-N2-C3	111.2
C1-N2-C4	112.9
C3-N2-C4	112.9
N2-C4-C5	114.6
N2-C4-C6	111.8
N2-C4-C23	110.5
C5-C4-C6	114.8
C5-C4-C23	117.2
C6-C4-C23	84.4
C4-C6-C7	86.8
C6-C7-N8	107.3
C6-C7-O11	134.4
C6-C7-C23	88.8
N8-C7-O11	104.3